# Electron affinities of radicals (computed, gas phase, 298.15 K, ±0.6 kcal/mol)

radical,anion,electron affinity (kcal/mol)
[CH2]C(=O)OCC(=O)NCS(C)(=O)=O,[CH2-]C(=O)OCC(=O)NCS(C)(=O)=O,62.7
CC(=O)O[CH]C(=O)NCS(C)(=O)=O,CC(=O)O[CH-]C(=O)NCS(C)(=O)=O,52.9
CC(=O)OCC(=O)[N]CS(C)(=O)=O,CC(=O)OCC(=O)[N-]CS(C)(=O)=O,88.8
CC(=O)OCC(=O)N[CH]S(C)(=O)=O,CC(=O)OCC(=O)N[CH-]S(C)(=O)=O,50.1
[CH2]S(=O)(=O)CNC(=O)COC(C)=O,[CH2-]S(=O)(=O)CNC(=O)COC(C)=O,60.1